## Conformers, computed (isolated molecules, atoms numbered as in the SMILES, hydrogens last, machine-learned potential, ±0.4 kJ/mol)

### O=C(CCl)[C@@H](O)c1ccccc1

| conformer | shape | energy above the lowest (kJ/mol) |
| --- | --- | --- |
| 1 | O1-C2-C3-Cl4 128°; O1-C2-C5-O6 -3°; C2-C5-O6-H16 -2°; C2-C5-C7-C8 101°; hydrogen bond O6-H···O1 1.98 Å | 0.0 |
| 2 | O1-C2-C3-Cl4 13°; O1-C2-C5-O6 5°; C2-C5-O6-H16 -9°; C2-C5-C7-C8 101°; hydrogen bond O6-H···O1 1.99 Å | 4.4 |
| 3 | O1-C2-C3-Cl4 -79°; O1-C2-C5-O6 1°; C2-C5-O6-H16 -3°; C2-C5-C7-C8 -78°; hydrogen bond O6-H···O1 1.99 Å | 8.6 |
| 4 | O1-C2-C3-Cl4 5°; O1-C2-C5-O6 151°; C2-C5-O6-H16 176°; C2-C5-C7-C8 80° | 13.4 |

### O=C([SiH3])/C=C/[C@@H](O)[N+](=O)[O-]

| conformer | shape | energy above the lowest (kJ/mol) |
| --- | --- | --- |
| 1 | O1-C2-C4-C5 179°; C4-C5-C6-O7 6°; C5-C6-O7-H17 79°; C5-C6-N8-O9 76° | 0.0 |
| 2 | O1-C2-C4-C5 178°; C4-C5-C6-O7 129°; C5-C6-O7-H17 78°; C5-C6-N8-O9 -92° | 4.5 |
| 3 | O1-C2-C4-C5 178°; C4-C5-C6-O7 129°; C5-C6-O7-H17 79°; C5-C6-N8-O9 85° | 4.6 |
| 4 | O1-C2-C4-C5 -2°; C4-C5-C6-O7 5°; C5-C6-O7-H17 88°; C5-C6-N8-O9 -104°; hydrogen bond O7-H···O9 2.05 Å | 5.6 |
| 5 | O1-C2-C4-C5 3°; C4-C5-C6-O7 131°; C5-C6-O7-H17 70°; C5-C6-N8-O9 -90° | 9.9 |

### O=C(CB(O)O)C[C@@H](O)Cc1ccccc1

| conformer | shape | energy above the lowest (kJ/mol) |
| --- | --- | --- |
| 1 | O1-C2-C3-B4 42°; C2-C3-B4-O5 155°; C3-B4-O5-H19 178°; C3-B4-O6-H20 2°; O1-C2-C7-C8 -2°; hydrogen bond O6-H···O1 1.95 Å; hydrogen bond O9-H···O1 2.12 Å | 0.0 |
| 2 | O1-C2-C3-B4 -33°; C2-C3-B4-O5 -159°; C3-B4-O5-H19 -178°; C3-B4-O6-H20 -5°; O1-C2-C7-C8 125°; hydrogen bond O6-H···O1 1.90 Å | 14.2 |
| 3 | O1-C2-C3-B4 97°; C2-C3-B4-O5 12°; C3-B4-O5-H19 179°; C3-B4-O6-H20 -179°; O1-C2-C7-C8 -16°; hydrogen bond O9-H···O1 2.03 Å | 24.6 |
| 4 | O1-C2-C3-B4 -98°; C2-C3-B4-O5 175°; C3-B4-O5-H19 -2°; C3-B4-O6-H20 0°; O1-C2-C7-C8 45°; hydrogen bond O6-H···O9 1.87 Å | 25.3 |
| 5 | O1-C2-C3-B4 43°; C2-C3-B4-O5 153°; C3-B4-O5-H19 -2°; C3-B4-O6-H20 3°; O1-C2-C7-C8 110°; hydrogen bond O6-H···O1 1.94 Å | 33.9 |

### O=C/C=C/C=C\c1ccc([N+](=O)[O-])cc1

| conformer | shape | energy above the lowest (kJ/mol) |
| --- | --- | --- |
| 1 | O1-C2-C3-C4 180°; C3-C4-C5-C6 175°; C5-C6-C7-C8 141°; C9-C10-N11-O12 180° | 0.0 |
| 2 | O1-C2-C3-C4 -2°; C3-C4-C5-C6 -175°; C5-C6-C7-C8 39°; C9-C10-N11-O12 1° | 6.6 |
| 3 | O1-C2-C3-C4 0°; C3-C4-C5-C6 180°; C5-C6-C7-C8 -92°; C9-C10-N11-O12 -180° | 14.8 |
| 4 | O1-C2-C3-C4 180°; C3-C4-C5-C6 36°; C5-C6-C7-C8 47°; C9-C10-N11-O12 -179° | 16.7 |

### O=C/C=C\C=C/c1ccc([N+](=O)[O-])cc1

| conformer | shape | energy above the lowest (kJ/mol) |
| --- | --- | --- |
| 1 | O1-C2-C3-C4 180°; C3-C4-C5-C6 171°; C5-C6-C7-C8 143°; C9-C10-N11-O12 0° | 0.0 |
| 2 | O1-C2-C3-C4 173°; C3-C4-C5-C6 -53°; C5-C6-C7-C8 144°; C9-C10-N11-O12 180° | 12.0 |
| 3 | O1-C2-C3-C4 -2°; C3-C4-C5-C6 53°; C5-C6-C7-C8 -139°; C9-C10-N11-O12 0° | 22.6 |

### S=CCc1ccco1

| conformer | shape | energy above the lowest (kJ/mol) |
| --- | --- | --- |
| 1 | S1-C2-C3-C4 -128°; C2-C3-C4-C5 104° | 0.0 |
| 2 | S1-C2-C3-C4 128°; C2-C3-C4-C5 110° | 0.6 |
| 3 | S1-C2-C3-C4 123°; C2-C3-C4-C5 -52° | 2.2 |